**Proton affinities (calculated, isolated molecules, 298.15 K, from a machine-learned potential, ±2 kJ/mol)**

CCC(N)C(N)=O:

ion formed,atom,proton affinity (kJ/mol)
CCC([NH3+])C(N)=O,N,930
CCC(N)C(N)=[OH+],O,916

Nc1ccc(C2OC2CC(=O)O)cc1:

ion formed,atom,proton affinity (kJ/mol)
[NH3+]c1ccc(C2OC2CC(=O)O)cc1,N,886